Relaxed molecules: calculated positions (pm); atoms in no particular order

atom x y z
C1 -98.6 -31.2 -40.8
H2 160.0 158.6 55.2
C3 80.1 100.2 -139.6
C4 -68.0 64.0 -155.9
C5 115.4 71.7 7.5
N6 163.6 13.8 -229.8
H7 -62.1 -131.2 -64.5
H8 -97.2 -170.3 347.4
O9 113.7 -98.7 229.3
H10 187.2 -9.8 14.4
H11 -90.1 23.0 -254.2
H12 -193.2 -39.4 272.9
C13 -122.0 -119.8 254.6
C14 3.7 -66.4 190.6
H15 -169.7 -190.5 186.7
C16 -15.6 28.5 74.0
H17 -125.8 155.8 -144.0
O18 149.1 -107.2 -220.4
H19 103.2 201.2 -171.4
O20 240.2 69.6 -306.8
H21 -204.8 -37.0 -18.2
H22 -69.2 115.8 112.5

Bonds of each atom but hydrogen, with their lengths:
C1: C4 152.5, H7 109.1, C16 153.7, H21 108.7
C3: C4 153.3, C5 153.9, N6 150.2, H19 108.4
C4: C1 152.5, C3 153.3, H11 108.8, H17 109.1
C5: H2 108.7, C3 153.9, H10 108.8, C16 153.1
N6: C3 150.2, O18 122.2, O20 122.1
O9: C14 121.0
C13: H8 108.5, H12 108.9, C14 150.8, H15 109.0
C14: O9 121.0, C13 150.8, C16 151.6
C16: C1 153.7, C5 153.1, C14 151.6, H22 109.4
O18: N6 122.2
O20: N6 122.1

Double bonds: N6=O20, O9=C14

C3 [C@H]: H19, N6, C5 anticlockwise seen from C4

SMILES: CC(=O)[C@@H]1CC[C@H]([N+](=O)[O-])C1

Atoms in the order of the SMILES: C13, C14, O9, C16, C1, C4, C3, N6, O20, O18, C5

---

atom x y z
H1 -218.2 -276.0 213.4
C2 -110.4 -63.6 74.1
C3 33.9 202.4 -294.0
C4 125.0 -99.6 116.8
C5 56.4 37.3 -70.2
H6 -160.7 -291.1 380.8
C7 157.0 -21.1 8.0
C8 176.4 177.0 -263.3
C9 -76.6 15.2 -35.5
C10 -164.8 -226.0 294.3
H11 279.2 197.0 -288.0
H12 19.3 367.3 -194.4
C13 88.5 118.9 -184.8
H14 260.7 -4.3 -17.8
H15 -154.5 60.6 -95.2
O16 -27.1 327.2 -268.3
H17 -15.0 159.2 -380.5
C18 -9.2 -121.5 150.2
H19 201.4 -145.7 177.6
O20 -30.3 -200.6 258.4
H21 -214.3 -78.8 98.5
H22 -216.7 -133.6 320.4

Bonds of each atom but hydrogen, with their lengths:
C2: C9 139.2, C18 139.2, H21 107.8
C3: C8 148.0, C13 147.9, O16 141.3, H17 108.3
C4: C7 137.9, C18 140.0, H19 108.0
C5: C7 140.2, C9 139.2, C13 144.3
C7: C4 137.9, C5 140.2, H14 108.2
C8: C3 148.0, H11 107.6, C13 131.4
C9: C2 139.2, C5 139.2, H15 108.1
C10: H1 109.1, H6 108.3, O20 141.5, H22 109.1
C13: C3 147.9, C5 144.3, C8 131.4
O16: C3 141.3, H12 96.0
C18: C2 139.2, C4 140.0, O20 135.7
O20: C10 141.5, C18 135.7

Double bond: C8=C13
Aromatic bonds: C2:C9, C2:C18, C4:C7, C4:C18, C5:C7, C5:C9

SMILES: COc1ccc(C2=C[C@@H]2O)cc1

Atoms in the order of the SMILES: C10, O20, C18, C4, C7, C5, C13, C8, C3, O16, C9, C2

---

atom x y z
H1 -108.0 14.3 377.0
H2 131.5 197.6 -98.4
C3 -36.6 57.5 -125.5
C4 9.0 -53.5 84.7
H5 -87.8 146.2 -162.5
H6 180.9 33.8 -135.2
C7 -105.5 -2.6 -2.7
C8 -28.9 -40.3 -239.5
H9 47.9 -145.9 40.8
O10 9.4 20.1 -354.1
O11 -82.2 34.5 287.0
O12 -49.6 -158.8 -233.6
C13 -30.4 -84.0 227.5
C14 108.4 93.1 -79.4
H15 212.9 26.4 101.3
H16 -176.3 -80.8 -29.7
C17 113.3 57.1 69.5
H18 56.9 -119.4 283.0
H19 -158.7 75.6 51.2
H20 16.2 -49.9 -420.3
H21 -105.8 -163.2 228.6
H22 83.1 142.2 130.5

Bonds of each atom but hydrogen, with their lengths:
C3: H5 108.9, C7 153.1, C8 150.4, C14 156.3
C4: C7 152.8, H9 109.4, C13 151.2, C17 152.8
C7: C3 153.1, C4 152.8, H16 108.9, H19 108.9
C8: C3 150.4, O10 135.1, O12 120.4
O10: C8 135.1, H20 96.6
O11: H1 95.8, C13 142.4
O12: C8 120.4
C13: C4 151.2, O11 142.4, H18 109.3, H21 109.4
C14: H2 108.7, C3 156.3, H6 109.0, C17 153.3
C17: C4 152.8, C14 153.3, H15 109.0, H22 109.0

Double bond: C8=O12

C4 [C@@H]: H9, C13, C7 clockwise seen from C17

SMILES: O=C(O)[C@@H]1CC[C@@H](CO)C1

Atoms in the order of the SMILES: O12, C8, O10, C3, C14, C17, C4, C13, O11, C7

---

atom x y z
H1 -115.5 -59.4 -219.3
O2 -221.2 -0.6 12.1
F3 193.7 172.2 222.4
H4 -214.3 96.3 144.4
C5 -63.6 -99.6 -131.5
O6 -158.1 146.3 209.5
C7 64.0 195.4 261.4
H8 80.7 -289.4 -240.1
C9 -32.9 125.3 171.7
C10 2.6 49.4 65.0
H11 44.8 302.6 258.5
C12 -100.6 -13.4 -13.2
H13 50.8 159.9 363.6
H14 -103.7 -199.9 -112.9
O15 75.1 -102.6 -150.7
H16 63.2 -152.0 -351.7
H17 106.2 36.1 39.6
C18 110.4 -185.9 -259.0
H19 218.3 -180.8 -269.7

Bonds of each atom but hydrogen, with their lengths:
O2: C12 123.9
F3: C7 137.4
C5: H1 109.6, C12 151.0, H14 109.6, O15 140.1
O6: H4 99.5, C9 132.5
C7: F3 137.4, C9 149.5, H11 108.9, H13 109.0
C9: O6 132.5, C7 149.5, C10 135.7
C10: C9 135.7, C12 143.9, H17 107.5
C12: O2 123.9, C5 151.0, C10 143.9
O15: C5 140.1, C18 141.1
C18: H8 109.3, O15 141.1, H16 109.4, H19 108.5

Double bonds: O2=C12, C9=C10

C10=C9 Z: C12 and O6 on the same side

SMILES: COCC(=O)/C=C(\O)CF

Atoms in the order of the SMILES: C18, O15, C5, C12, O2, C10, C9, O6, C7, F3

---

atom x y z
H1 195.4 27.4 125.9
H2 171.7 -276.5 20.9
H3 -187.1 137.4 -178.9
N4 -224.1 164.9 23.8
C5 133.3 -198.2 -44.4
H6 89.4 -245.3 -132.2
H7 50.2 50.5 225.8
O8 -161.1 168.2 128.0
O9 -328.3 224.2 1.6
P10 4.0 -105.9 47.5
H11 216.8 -135.0 -75.3
C12 109.8 -22.6 171.7
O13 167.2 123.1 -177.0
C14 -34.8 29.4 -69.4
C15 69.1 84.4 -128.5
C16 -173.4 77.2 -89.7
H17 -244.4 -5.4 -91.5
H18 146.5 -97.4 241.9

Bonds of each atom but hydrogen, with their lengths:
N4: O8 121.8, O9 121.9, C16 152.1
C5: H2 108.9, H6 108.9, P10 183.5, H11 109.2
O8: N4 121.8
O9: N4 121.9
P10: C5 183.5, C12 183.2, C14 183.0
C12: H1 109.2, H7 108.7, P10 183.2, H18 108.9
O13: C15 116.1
C14: P10 183.0, C15 131.6, C16 148.0
C15: O13 116.1, C14 131.6
C16: H3 108.5, N4 152.1, C14 148.0, H17 108.9

Double bonds: N4=O8, O13=C15, C14=C15

SMILES: CP(C)C(=C=O)C[N+](=O)[O-]

Atoms in the order of the SMILES: C5, P10, C12, C14, C15, O13, C16, N4, O8, O9

---

atom x y z
H1 171.9 -125.4 7.6
N2 -93.1 -163.6 -37.1
O3 -206.1 -204.5 -27.1
H4 233.6 -3.7 120.5
H5 201.9 38.5 -47.9
C6 166.3 -20.5 36.7
C7 -83.0 -14.5 -26.0
C8 25.8 16.9 73.2
H9 33.1 -14.5 -209.0
H10 -35.3 142.6 -165.2
C11 -54.1 35.5 -167.1
H12 -179.3 22.3 9.5
H13 -107.8 100.7 213.2
C14 -5.5 75.2 189.0
H15 -139.3 15.9 -231.9
H16 70.7 99.0 262.0

Bonds of each atom but hydrogen, with their lengths:
N2: O3 120.6, C7 149.9
O3: N2 120.6
C6: H1 109.0, H4 108.8, H5 109.1, C8 149.9
C7: N2 149.9, C8 150.5, C11 152.5, H12 109.0
C8: C6 149.9, C7 150.5, C14 133.4
C11: C7 152.5, H9 108.9, H10 108.8, H15 108.8
C14: C8 133.4, H13 108.2, H16 108.2

Double bonds: N2=O3, C8=C14

C7 [C@@H]: H12, C11, N2 clockwise seen from C8

SMILES: C=C(C)[C@@H](C)N=O

Atoms in the order of the SMILES: C14, C8, C6, C7, C11, N2, O3